## Isomers of C12H15FO (calculated, isolated molecules, 298.15 K, ±0.2 kcal/mol)

isomer: ΔH relative to the lowest isomer listed (kcal/mol)
C#C[C@H]1C[C@H](C#C)C[C@@H](F)[C@H](OC)C1: 0.0
C#C[C@H]1C[C@H](C#C)C[C@H](OC)[C@H](F)C1: 0.1
C#C[C@H]1C[C@@H](C#C)C[C@H](F)[C@@H](OC)C1: 0.3
C#C[C@H]1C[C@H](C#C)C[C@H](OC)[C@@H](F)C1: 1.6